# Calculated conformers (gas phase, atoms numbered as in the SMILES, hydrogens last, from a machine-learned potential, ±0.1 kcal/mol)

## CS[C@@H]1CCC(=O)[C@@H]([N+](=O)[O-])C1

conformer: shape, energy above the lowest (kcal/mol)
1: C1-S2-C3-C4 -167°; C6-C8-N9-O10 -21°, 0.00
2: C1-S2-C3-C4 -68°; C6-C8-N9-O10 -19°, 0.51
3: C1-S2-C3-C4 62°; C6-C8-N9-O10 157°, 1.10
4: C1-S2-C3-C4 -167°; C6-C8-N9-O10 84°, 3.16
5: C1-S2-C3-C4 -73°; C6-C8-N9-O10 -17°, 3.64

## CS[C@@H]1CCC(=O)[C@H]([N+](=O)[O-])C1

1: C1-S2-C3-C4 -175°; C6-C8-N9-O10 -174°, 0.00
2: C1-S2-C3-C4 -169°; C6-C8-N9-O10 89°, 0.26
3: C1-S2-C3-C4 -68°; C6-C8-N9-O10 -88°, 0.42
4: C1-S2-C3-C4 66°; C6-C8-N9-O10 -87°, 0.51
5: C1-S2-C3-C4 -60°; C6-C8-N9-O10 12°, 1.54